## Computed tautomeric equilibria (isolated molecules, 298.15 K, ±0.5 to 1 kcal/mol)

tautomer A                                   tautomer B                                        ΔH (A to B) (kcal/mol)  ΔG (A to B) (kcal/mol)
CC(=O)C1CC1(Nc1nncc2nnnc(C(F)(F)F)c12)P(C)C  C=C(O)C1CC1(N=c1nncc2nn[nH]c(C(F)(F)F)c1-2)P(C)C  40.8                    40.1
CC(=O)C1CC1(Nc1nncc2nnnc(C(F)(F)F)c12)P(C)C  CC(O)=C1CC1(N=c1[nH]ncc2nnnc(C(F)(F)F)c12)P(C)C   22.7                    21.8
CC(=O)C1CC1(Nc1nncc2nnnc(C(F)(F)F)c12)P(C)C  CC(=O)C1CC1(N=c1nncc2nn[nH]c(C(F)(F)F)c1-2)P(C)C  24.4                    23.8
CC(=O)C1CC1(Nc1nncc2nnnc(C(F)(F)F)c12)P(C)C  C=C(O)C1CC1(N=c1[nH]ncc2nnnc(C(F)(F)F)c12)P(C)C   15.7                    15.8
CC(=O)C1CC2CCCNC2C1                          CC(O)=C1CC2CCCNC2C1                               9.3                     9.5
CC(=O)C1CC2CCCNC2C1                          C=C(O)C1CC2CCCNC2C1                               13.7                    14.2
CC(=O)C1CC2CCNCC21                           C=C(O)C1CC2CCNCC21                                11.3                    12.9
CC(=O)C1CC2CCNCC21                           CC(O)=C1CC2CCNCC12                                12.7                    12.9